# Conformers, calculated (gas phase, atoms numbered as in the SMILES, hydrogens last, machine-learned potential, ±0.4 kJ/mol)

## C(=C\c1ncsn1)/c1ccccc1

conformer	shape	ΔE (kJ/mol)
1	C1-C2-C3-N4 1°; C2-C1-C8-C9 2°	0.00
2	C1-C2-C3-N4 -180°; C2-C1-C8-C9 -1°	3.67

## C(=C/c1nn[nH]n1)/c1cccnc1

conformer	shape	ΔE (kJ/mol)
1	C1-C2-C3-N4 1°; C2-C1-C8-C9 -31°	0.00
2	C1-C2-C3-N4 -179°; C2-C1-C8-C9 40°	1.09
3	C1-C2-C3-N4 176°; C2-C1-C8-C9 135°	1.28

## C(=C\c1nn[nH]n1)/c1cccnc1

conformer	shape	ΔE (kJ/mol)
1	C1-C2-C3-N4 0°; C2-C1-C8-C9 0°	0.00
2	C1-C2-C3-N4 0°; C2-C1-C8-C9 180°	1.38
3	C1-C2-C3-N4 179°; C2-C1-C8-C9 3°	1.64
4	C1-C2-C3-N4 -180°; C2-C1-C8-C9 -168°	3.84

## C(=C\c1nnc2ccccc2n1)/c1ccccc1

conformer	shape	ΔE (kJ/mol)
1	C1-C2-C3-N4 0°; C2-C1-C13-C14 0°	0.00
2	C1-C2-C3-N4 180°; C2-C1-C13-C14 0°	0.98

## C(=C/c1nnc2onnc2n1)/c1ccccn1

conformer	shape	ΔE (kJ/mol)
1	C1-C2-C3-N4 -54°; C2-C1-C12-C13 156°	0.00
2	C1-C2-C3-N4 -139°; C2-C1-C12-C13 -150°	0.34
3	C1-C2-C3-N4 -164°; C2-C1-C12-C13 45°	3.42
4	C1-C2-C3-N4 -22°; C2-C1-C12-C13 -42°	4.59

## C(=C\c1nnc2onnc2n1)/c1ccccn1

conformer	shape	ΔE (kJ/mol)
1	C1-C2-C3-N4 180°; C2-C1-C12-C13 -180°	0.00
2	C1-C2-C3-N4 0°; C2-C1-C12-C13 180°	0.76
3	C1-C2-C3-N4 180°; C2-C1-C12-C13 0°	4.65
4	C1-C2-C3-N4 0°; C2-C1-C12-C13 1°	6.94